## Electron affinities of radicals (computed, gas phase, 298.15 K, ±2 kJ/mol)

{"radical": "[CH2]S(=O)(=O)CC=CC(=O)CC#N", "anion": "[CH2-]S(=O)(=O)CC=CC(=O)CC#N", "electron_affinity_kj_per_mol": 272.5}
{"radical": "CS(=O)(=O)[CH]C=CC(=O)CC#N", "anion": "CS(=O)(=O)[CH-]C=CC(=O)CC#N", "electron_affinity_kj_per_mol": 314.6}
{"radical": "CS(=O)(=O)CC=CC(=O)[CH]C#N", "anion": "CS(=O)(=O)CC=CC(=O)[CH-]C#N", "electron_affinity_kj_per_mol": 344.0}
{"radical": "[CH2]S(=O)(=O)CC=CC(=O)CC(N)=O", "anion": "[CH2-]S(=O)(=O)CC=CC(=O)CC(N)=O", "electron_affinity_kj_per_mol": 282.1}
{"radical": "CS(=O)(=O)[CH]C=CC(=O)CC(N)=O", "anion": "CS(=O)(=O)[CH-]C=CC(=O)CC(N)=O", "electron_affinity_kj_per_mol": 318.1}
{"radical": "CS(=O)(=O)CC=CC(=O)[CH]C(N)=O", "anion": "CS(=O)(=O)CC=CC(=O)[CH-]C(N)=O", "electron_affinity_kj_per_mol": 305.7}
{"radical": "CS(=O)(=O)CC=CC(=O)CC([NH])=O", "anion": "CS(=O)(=O)CC=CC(=O)CC([NH-])=O", "electron_affinity_kj_per_mol": 353.1}
{"radical": "[CH2]S(=O)(=O)CC=CC(=O)CCN", "anion": "[CH2-]S(=O)(=O)CC=CC(=O)CCN", "electron_affinity_kj_per_mol": 243.2}
{"radical": "CS(=O)(=O)[CH]C=CC(=O)CCN", "anion": "CS(=O)(=O)[CH-]C=CC(=O)CCN", "electron_affinity_kj_per_mol": 284.1}
{"radical": "CS(=O)(=O)CC=CC(=O)[CH]CN", "anion": "CS(=O)(=O)CC=CC(=O)[CH-]CN", "electron_affinity_kj_per_mol": 267.2}
{"radical": "[CH2]S(=O)(=O)CC=CC(=O)CCl", "anion": "[CH2-]S(=O)(=O)CC=CC(=O)CCl", "electron_affinity_kj_per_mol": 263.6}
{"radical": "CS(=O)(=O)[CH]C=CC(=O)CCl", "anion": "CS(=O)(=O)[CH-]C=CC(=O)CCl", "electron_affinity_kj_per_mol": 298.6}
{"radical": "CS(=O)(=O)CC=CC(=O)[CH]Cl", "anion": "CS(=O)(=O)CC=CC(=O)[CH-]Cl", "electron_affinity_kj_per_mol": 269.0}